**Electron affinities of radicals, calculated (gas phase, 298.15 K, from a machine-learned potential, ±0.5 kcal/mol)**

radical,anion,electron affinity (kcal/mol)
O=C([CH]C1CC1)OCS,O=C([CH-]C1CC1)OCS,41.4
C[CH]C(=O)C=CCC#N,C[CH-]C(=O)C=CCC#N,48.3
CSc1ccc([S])o1,CSc1ccc([S-])o1,52.3
O=C(CC1CC1)OC[S],O=C(CC1CC1)OC[S-],55.6
CCC(=O)C=C[CH]C#N,CCC(=O)C=C[CH-]C#N,59.8
CP(C)[N]C(=O)NF,CP(C)[N-]C(=O)NF,62.7
CP(C)NC(=O)[N]F,CP(C)NC(=O)[N-]F,68.4